Computed bond dissociation enthalpies (isolated molecules, 298.15 K, ±0.4 kcal/mol):

C=CCC(=O)F:

bond: radicals formed; bond dissociation enthalpy (kcal/mol)
C-C: [CH2]C=C + O=[C]F; 81.3
C-H: C=C[CH]C(=O)F + [H]; 81.5
C-C: [CH]=C + [CH2]C(=O)F; 96.1
C-H: C=[C]CC(=O)F + [H]; 110.1
C-H: [CH]=CCC(=O)F + [H]; 111.5
C-F: C=CC[C]=O + [F]; 121.3

CCCC(=O)F:

C-C: [CH2]C + [CH2]C(=O)F; 85.8
C-C: [CH3] + [CH2]CC(=O)F; 90.1
C-H: CC[CH]C(=O)F + [H]; 94.0
C-C: [CH2]CC + O=[C]F; 97.1
C-H: C[CH]CC(=O)F + [H]; 99.6
C-H: [CH2]CCC(=O)F + [H]; 101.7
C-F: CCC[C]=O + [F]; 121.9

CN(C)CC(=O)F:

C-N: C[N]C + [CH2]C(=O)F; 74.5
C-H: CN(C)[CH]C(=O)F + [H]; 79.1
C-N: [CH3] + C[N]CC(=O)F; 81.0
C-C: [CH2]N(C)C + O=[C]F; 87.0
C-H: [CH2]N(C)CC(=O)F + [H]; 93.2
C-F: CN(C)C[C]=O + [F]; 119.6

COC(=O)CC(=O)F:

C-C: CO[C]=O + [CH2]C(=O)F; 85.9
C-C: [CH2]C(=O)OC + O=[C]F; 88.9
C-O: [CH3] + [O]C(=O)CC(=O)F; 90.3
C-H: COC(=O)[CH]C(=O)F + [H]; 96.2
C-H: [CH2]OC(=O)CC(=O)F + [H]; 99.9
C-O: C[O] + O=[C]CC(=O)F; 101.0
C-F: COC(=O)C[C]=O + [F]; 120.3